Geometry and vibrations of C[S@](=O)C/N=C/N, C3H8N2OS (computed, gas phase, Å, at the energy minimum)

15
C[S@](=O)C/N=C/N C3H8N2OS
C 1.3474 -0.6776 1.6428
S 1.8413 0.0231 0.0672
O 1.4250 1.4501 0.0913
C 0.5825 -0.8298 -0.9608
N -0.7371 -0.5437 -0.4968
C -1.2105 0.5781 -0.8867
N -2.4478 1.0049 -0.5105
H 0.2940 -0.4643 1.8011
H 1.9618 -0.1982 2.4002
H 1.5335 -1.7505 1.6297
H 0.8023 -1.8962 -0.9183
H 0.7971 -0.4581 -1.9683
H -0.6909 1.2416 -1.5775
H -2.6412 1.9851 -0.5919
H -2.8574 0.5355 0.2784

Vibrational wavenumbers, cm⁻¹: 84, 95, 182, 200, 261, 290, 344, 353, 403, 461, 564, 611, 647, 700, 906, 957, 976, 991, 1022, 1102, 1184, 1216, 1277, 1315, 1329, 1415, 1455, 1466, 1480, 1634, 1722, 3011, 3050, 3100, 3101, 3153, 3171, 3595, 3724
Zero-point energy: 314 kJ/mol
Entropy at 298.15 K (vibrations below 60 cm^-1 counted as 60): 376.3 J/(mol K)
Rotational constants (GHz): 3.963, 1.372, 1.309